Reaction energies, calculated (gas phase, 298.15 K, ±0.6 kcal/mol)

{"reaction": "CN(C)C(C)(O)O + chlorine (ClCl) ⇌ CN(C)C(O)(O)CCl + hydrogen chloride (Cl)", "type": "chlorination of a saturated carbon", "delta_h_kcal_per_mol": -27.1}
{"reaction": "CN(C)C(O)(O)CO + chlorine (ClCl) ⇌ CN(C)C(O)(O)C(O)Cl + hydrogen chloride (Cl)", "type": "chlorination of a saturated carbon", "delta_h_kcal_per_mol": -31.6}
{"reaction": "COC(=O)C(C)(O)O + methane (C) ⇌ ethane (CC) + COC(=O)C(O)O", "type": "exchange of groups with methane", "delta_h_kcal_per_mol": 8.4}
{"reaction": "COC(=O)CC(C)(O)O + water (O) ⇌ CC(O)(O)CC(=O)O + methanol (CO)", "type": "hydrolysis of the C(=O)-O bond", "delta_h_kcal_per_mol": 5.3}